Computed geometry (gas phase, Å, at the energy minimum)

O=C(Nc1ncno1)[C@]1(S(=O)(=O)c2cccnc2CCO)CO1, C12H12N4O6S:

Rotational constants (GHz): 0.322, 0.196, 0.173

35
O=C(Nc1ncno1)[C@]1(S(=O)(=O)c2cccnc2CCO)CO1 C12H12N4O6S
O -1.256 1.962 -0.052
C -1.538 0.815 -0.268
N -2.189 -0.038 0.602
C -2.650 0.294 1.848
N -2.626 1.425 2.474
C -3.249 1.073 3.649
N -3.627 -0.166 3.748
O -3.220 -0.714 2.512
C -1.200 0.119 -1.568
S 0.279 0.697 -2.425
O 0.614 -0.329 -3.360
O -0.008 2.021 -2.875
C 1.487 0.799 -1.144
C 1.852 2.083 -0.746
C 2.796 2.220 0.255
C 3.308 1.065 0.829
N 2.952 -0.166 0.460
C 2.052 -0.326 -0.524
C 1.701 -1.755 -0.831
C 1.158 -2.475 0.404
O 2.145 -2.729 1.377
C -2.244 -0.426 -2.444
O -1.440 -1.276 -1.615
H -2.273 -1.003 0.318
H -3.422 1.767 4.452
H 1.389 2.935 -1.220
H 3.116 3.193 0.594
H 4.037 1.122 1.626
H 0.980 -1.821 -1.640
H 2.609 -2.267 -1.153
H 0.756 -3.440 0.100
H 0.331 -1.892 0.831
H 2.690 -1.933 1.427
H -3.277 -0.325 -2.137
H -2.033 -0.506 -3.502

O=C(Nc1ncno1)c1cccc2nsnc12, C9H5N5O2S:

Rotational constants (GHz): 0.905, 0.259, 0.201

22
O=C(Nc1ncno1)c1cccc2nsnc12 C9H5N5O2S
O 0.043 1.875 -1.309
C 0.163 0.913 -0.587
N 1.343 0.575 0.046
C 2.531 1.245 -0.040
N 3.618 0.870 0.569
C 4.485 1.850 0.166
N 3.991 2.756 -0.624
O 2.644 2.346 -0.770
C -0.983 -0.014 -0.310
C -2.184 0.277 -0.905
C -3.344 -0.525 -0.723
C -3.326 -1.642 0.064
C -2.105 -1.980 0.698
N -1.901 -3.038 1.502
S -0.366 -2.976 1.958
N 0.129 -1.649 1.193
C -0.934 -1.176 0.517
H 1.359 -0.253 0.633
H 5.517 1.888 0.469
H -2.227 1.155 -1.534
H -4.255 -0.235 -1.225
H -4.198 -2.261 0.211

O=C(Nc1ncno1)c1cnncn1, C6H4N6O2:

Rotational constants (GHz): 2.607, 0.336, 0.297

18
O=C(Nc1ncno1)c1cnncn1 C6H4N6O2
O -0.849 -0.925 1.551
C -0.480 -0.406 0.527
N 0.726 0.220 0.326
C 1.737 0.377 1.235
N 2.842 1.013 0.993
C 3.483 0.869 2.195
N 2.837 0.203 3.106
O 1.631 -0.140 2.450
C -1.344 -0.382 -0.704
C -2.613 -0.959 -0.679
N -3.394 -0.945 -1.752
N -2.937 -0.366 -2.862
C -1.720 0.168 -2.841
N -0.881 0.195 -1.800
H 0.888 0.614 -0.590
H 4.460 1.272 2.397
H -2.997 -1.434 0.211
H -1.389 0.625 -3.762

O=C(Nc1ncns1)[C@]12CCCC[C@H]1CCNC2, C12H18N4OS:

Rotational constants (GHz): 0.825, 0.225, 0.212

36
O=C(Nc1ncns1)[C@]12CCCC[C@H]1CCNC2 C12H18N4OS
O 1.679 0.542 1.325
C 1.199 0.239 0.246
N 1.896 0.515 -0.902
C 3.119 1.143 -0.887
N 3.755 1.426 -1.996
C 4.924 2.038 -1.648
N 5.214 2.234 -0.387
S 3.967 1.633 0.522
C -0.116 -0.522 0.102
C -0.791 -0.323 -1.260
C -1.270 1.110 -1.479
C -2.204 1.548 -0.357
C -1.541 1.365 1.006
C -1.057 -0.068 1.241
C -2.218 -1.046 1.429
C -1.722 -2.473 1.575
N -0.942 -2.817 0.392
C 0.259 -2.003 0.316
H 1.514 0.309 -1.809
H 5.607 2.359 -2.419
H -0.132 -0.652 -2.070
H -1.639 -1.006 -1.300
H -0.416 1.793 -1.516
H -1.772 1.184 -2.444
H -3.127 0.965 -0.407
H -2.488 2.592 -0.492
H -0.685 2.041 1.080
H -2.231 1.645 1.804
H -0.463 -0.082 2.158
H -2.779 -0.753 2.318
H -2.906 -1.005 0.584
H -1.124 -2.557 2.496
H -2.560 -3.164 1.655
H -0.685 -3.794 0.412
H 0.864 -2.066 1.233
H 0.871 -2.350 -0.519

O=C(Nc1ncns1)[C@]12CCCC[C@@H]1CCNC2, C12H18N4OS:

Rotational constants (GHz): 0.667, 0.281, 0.230

36
O=C(Nc1ncns1)[C@]12CCCC[C@@H]1CCNC2 C12H18N4OS
O -1.831 -1.066 -0.121
C -1.097 -0.100 0.022
N -1.343 0.802 1.018
C -2.399 0.660 1.882
N -2.627 1.525 2.840
C -3.737 1.105 3.512
N -4.356 0.011 3.148
S -3.545 -0.622 1.849
C 0.119 0.177 -0.870
C -0.126 -0.426 -2.264
C -0.099 -1.956 -2.316
C 1.127 -2.542 -1.622
C 1.302 -1.975 -0.216
C 1.405 -0.458 -0.287
C 1.839 0.219 1.007
C 2.032 1.710 0.772
N 0.792 2.289 0.254
C 0.384 1.685 -1.017
H -0.708 1.600 1.116
H -4.102 1.684 4.347
H 0.663 -0.037 -2.916
H -1.076 -0.060 -2.659
H -0.999 -2.344 -1.846
H -0.114 -2.267 -3.362
H 2.026 -2.309 -2.202
H 1.046 -3.629 -1.588
H 2.209 -2.374 0.243
H 0.462 -2.268 0.419
H 2.180 -0.228 -1.033
H 1.103 0.055 1.797
H 2.780 -0.218 1.346
H 2.287 2.223 1.698
H 2.863 1.851 0.066
H 0.891 3.288 0.140
H -0.513 2.196 -1.372
H 1.162 1.799 -1.784

O=C(Nc1ncns1)C1CCCCC1, C9H13N3OS:

Rotational constants (GHz): 2.087, 0.264, 0.255

27
O=C(Nc1ncns1)C1CCCCC1 C9H13N3OS
O 0.290 -0.742 1.848
C -0.153 0.057 1.044
N -0.652 1.263 1.469
C -0.650 1.641 2.792
N -1.113 2.805 3.171
C -0.967 2.877 4.526
N -0.441 1.877 5.186
S -0.063 0.689 4.094
C -0.158 -0.169 -0.447
C 1.264 0.036 -0.986
C 1.319 -0.228 -2.487
C 0.805 -1.624 -2.821
C -0.604 -1.834 -2.277
C -0.662 -1.573 -0.776
H -1.027 1.930 0.816
H -1.289 3.765 5.048
H -0.818 0.567 -0.918
H 1.608 1.048 -0.763
H 1.928 -0.655 -0.461
H 2.341 -0.102 -2.845
H 0.707 0.516 -3.006
H 1.474 -2.368 -2.381
H 0.819 -1.781 -3.900
H -0.945 -2.848 -2.488
H -1.293 -1.156 -2.790
H -1.681 -1.700 -0.404
H -0.037 -2.292 -0.243